Enthalpies of homolysis, computed (gas phase, 298.15 K, some bonds left out, ±0.5 kcal/mol)

NC(=O)C1=NNCC1

| bond | radicals formed | enthalpy of homolysis (kcal/mol) |
| --- | --- | --- |
| N-H | [NH]C(=O)C1=NNCC1 + [H] | 114.8 |
| C-C | N[C]=O + [C]1=NNCC1 | 104.2 |
| C-N | [NH2] + O=[C]C1=NNCC1 | 101.8 |
| C-H | NC(=O)C1=NN[CH]C1 + [H] | 88.9 |
| N-H | NC(=O)C1=N[N]CC1 + [H] | 86.6 |
| C-H | NC(=O)C1=NNC[CH]1 + [H] | 82.5 |

NCCN=CCC(N)=O

| bond | radicals formed | enthalpy of homolysis (kcal/mol) |
| --- | --- | --- |
| N-H | [NH]C(=O)CC=NCCN + [H] | 115.6 |
| C-N | NCCN=CC[C]=O + [NH2] | 101.5 |
| N-H | [NH]CCN=CCC(N)=O + [H] | 100.1 |
| C-H | NCCN=[C]CC(N)=O + [H] | 97.4 |
| C-H | N[CH]CN=CCC(N)=O + [H] | 93.8 |
| C-C | [CH]=NCCN + [CH2]C(N)=O | 89.7 |
| C-H | NC[CH]N=CCC(N)=O + [H] | 88.9 |
| C-N | [NH2] + [CH2]CN=CCC(N)=O | 88.3 |
| C-H | NCCN=C[CH]C(N)=O + [H] | 86.9 |
| C-N | [CH2]CN + [N]=CCC(N)=O | 80.1 |
| C-C | [CH2]C=NCCN + N[C]=O | 78.6 |
| C-C | [CH2]N + [CH2]N=CCC(N)=O | 73.5 |

C#CCOC(=O)C(C)N

| bond | radicals formed | enthalpy of homolysis (kcal/mol) |
| --- | --- | --- |
| C-H | [C]#CCOC(=O)C(C)N + [H] | 133.6 |
| C-C | [C]#C + [CH2]OC(=O)C(C)N | 121.1 |
| C-H | C#CCOC(=O)C([CH2])N + [H] | 102.4 |
| N-H | C#CCOC(=O)C(C)[NH] + [H] | 101.3 |
| C-O | C#CC[O] + CC(N)[C]=O | 99.2 |
| C-H | C#C[CH]OC(=O)C(C)N + [H] | 87.4 |
| C-C | C#CCO[C]=O + C[CH]N | 86.9 |
| C-N | C#CCOC(=O)[CH]C + [NH2] | 79.7 |
| C-H | C#CCOC(=O)[C](C)N + [H] | 78.7 |
| C-C | C#CCOC(=O)[CH]N + [CH3] | 71.2 |

COCN=C=O

| bond | radicals formed | enthalpy of homolysis (kcal/mol) |
| --- | --- | --- |
| C-H | [CH2]OCN=C=O + [H] | 97.4 |
| C-H | CO[CH]N=C=O + [H] | 92.0 |
| C-N | [CH2]OC + [N]=C=O | 90.7 |
| C-O | [CH3] + [O]CN=C=O | 83.6 |
| C-O | C[O] + [CH2]N=C=O | 82.0 |

N=C(CS)C(F)F

| bond | radicals formed | enthalpy of homolysis (kcal/mol) |
| --- | --- | --- |
| C-F | N=C([CH]F)CS + [F] | 109.2 |
| C-H | N=C(CS)[C](F)F + [H] | 95.4 |
| N-H | [N]=C(CS)C(F)F + [H] | 95.4 |
| C-C | N=[C]CS + F[CH]F | 92.1 |
| S-H | N=C(C[S])C(F)F + [H] | 87.4 |
| C-C | N=[C]C(F)F + [CH2]S | 86.1 |
| C-H | N=C([CH]S)C(F)F + [H] | 85.7 |
| C-S | [CH2]C(=N)C(F)F + [SH] | 66.6 |

CSCC(=O)O

| bond | radicals formed | enthalpy of homolysis (kcal/mol) |
| --- | --- | --- |
| C-O | CSC[C]=O + [OH] | 108.4 |
| O-H | CSCC([O])=O + [H] | 106.5 |
| C-H | [CH2]SCC(=O)O + [H] | 94.8 |
| C-H | CS[CH]C(=O)O + [H] | 85.4 |
| C-C | [CH2]SC + O=[C]O | 83.7 |
| C-S | [CH3] + O=C(O)C[S] | 75.3 |
| C-S | C[S] + [CH2]C(=O)O | 67.9 |

C=Cc1ccc(C)cn1

| bond | radicals formed | enthalpy of homolysis (kcal/mol) |
| --- | --- | --- |
| C-C | [CH]=C + Cc1cc[c]nc1 | 112.5 |
| C-H | C=Cc1[c]cc(C)cn1 + [H] | 112.4 |
| C-H | C=Cc1c[c]c(C)cn1 + [H] | 111.7 |
| C-H | [CH]=Cc1ccc(C)cn1 + [H] | 111.2 |
| C-H | C=Cc1ccc(C)[c]n1 + [H] | 106.2 |
| C-H | C=[C]c1ccc(C)cn1 + [H] | 106.0 |
| C-C | C=Cc1cc[c]cn1 + [CH3] | 104.3 |
| C-H | [CH2]c1ccc(C=C)nc1 + [H] | 88.4 |

CS(=O)CCS(C)(=O)=O

| bond | radicals formed | enthalpy of homolysis (kcal/mol) |
| --- | --- | --- |
| C-H | [CH2]S(=O)(=O)CCS(C)=O + [H] | 104.7 |
| C-H | [CH2]S(=O)CCS(C)(=O)=O + [H] | 101.9 |
| C-H | CS(=O)C[CH]S(C)(=O)=O + [H] | 98.4 |
| C-H | CS(=O)[CH]CS(C)(=O)=O + [H] | 96.1 |
| C-C | [CH2]S(C)=O + [CH2]S(C)(=O)=O | 92.5 |
| C-S | CS(=O)CC[S](=O)=O + [CH3] | 72.9 |
| C-S | [CH2]CS(C)=O + C[S](=O)=O | 70.2 |
| C-S | [CH3] + CS(=O)(=O)CC[S]=O | 55.0 |
| C-S | C[S]=O + [CH2]CS(C)(=O)=O | 53.0 |